Conformers of CC(C)c1cccc(NCCl)c1, calculated (gas phase, atoms numbered as in the SMILES, hydrogens last, ±0.4 kJ/mol):

conformer: shape | energy above the lowest (kJ/mol)
1: C1-C2-C4-C5 113°; C7-C8-N9-C10 -172°; C8-N9-C10-Cl11 68° | 0.0
2: C1-C2-C4-C5 63°; C7-C8-N9-C10 -171°; C8-N9-C10-Cl11 68° | 1.0
3: C1-C2-C4-C5 63°; C7-C8-N9-C10 10°; C8-N9-C10-Cl11 68° | 1.2
4: C1-C2-C4-C5 120°; C7-C8-N9-C10 10°; C8-N9-C10-Cl11 68° | 1.4